## Dissociation curves, calculated (isolated molecules, molecules kept rigid in the shapes that they have in contact, zero with the same shapes far apart, machine-learned potential, ±0.004 eV)

### C[O-] and C, O···H

{"distance_angstrom": 1.60, "interaction_energy_ev": -0.109}
{"distance_angstrom": 1.80, "interaction_energy_ev": -0.236}
{"distance_angstrom": 2.00, "interaction_energy_ev": -0.264}
{"distance_angstrom": 2.20, "interaction_energy_ev": -0.249}
{"distance_angstrom": 2.40, "interaction_energy_ev": -0.217}
{"distance_angstrom": 2.70, "interaction_energy_ev": -0.166}
{"distance_angstrom": 3.00, "interaction_energy_ev": -0.123}
{"distance_angstrom": 3.50, "interaction_energy_ev": -0.073}
{"distance_angstrom": 4.00, "interaction_energy_ev": -0.045}
{"distance_angstrom": 5.00, "interaction_energy_ev": -0.017}
{"distance_angstrom": 6.00, "interaction_energy_ev": -0.007}
{"distance_angstrom": 8.00, "interaction_energy_ev": -0.001}

### [Br-] and c1cnc[nH]1, Br···H

{"distance_angstrom": 1.81, "interaction_energy_ev": -0.713}
{"distance_angstrom": 2.01, "interaction_energy_ev": -0.958}
{"distance_angstrom": 2.21, "interaction_energy_ev": -1.013}
{"distance_angstrom": 2.41, "interaction_energy_ev": -0.980}
{"distance_angstrom": 2.61, "interaction_energy_ev": -0.909}
{"distance_angstrom": 2.91, "interaction_energy_ev": -0.785}
{"distance_angstrom": 3.21, "interaction_energy_ev": -0.669}
{"distance_angstrom": 3.71, "interaction_energy_ev": -0.514}
{"distance_angstrom": 4.21, "interaction_energy_ev": -0.405}
{"distance_angstrom": 5.21, "interaction_energy_ev": -0.270}
{"distance_angstrom": 6.21, "interaction_energy_ev": -0.188}
{"distance_angstrom": 8.21, "interaction_energy_ev": -0.112}

### CN(C)/C=C/Br and CC(N)=O, N···H

{"distance_angstrom": 1.70, "interaction_energy_ev": -0.154}
{"distance_angstrom": 1.90, "interaction_energy_ev": -0.318}
{"distance_angstrom": 2.10, "interaction_energy_ev": -0.356}
{"distance_angstrom": 2.30, "interaction_energy_ev": -0.335}
{"distance_angstrom": 2.50, "interaction_energy_ev": -0.292}
{"distance_angstrom": 2.80, "interaction_energy_ev": -0.222}
{"distance_angstrom": 3.10, "interaction_energy_ev": -0.163}
{"distance_angstrom": 3.60, "interaction_energy_ev": -0.095}
{"distance_angstrom": 4.10, "interaction_energy_ev": -0.056}
{"distance_angstrom": 5.10, "interaction_energy_ev": -0.022}
{"distance_angstrom": 6.10, "interaction_energy_ev": -0.009}
{"distance_angstrom": 8.10, "interaction_energy_ev": -0.002}